Bond dissociation enthalpy by substituent, computed (isolated molecules, 298.15 K, ±0.5 kcal/mol)

substituent: molecule | product | bond dissociation enthalpy (kcal/mol)
tert-butyl: CSc1ccccc1C(C)(C)C | CSc1ccc[c]c1C(C)(C)C + [H] | 109.8
cyclopropyl: CSc1ccccc1C1CC1 | CSc1ccc[c]c1C1CC1 + [H] | 111.2
mercapto: CSc1ccccc1S | CSc1ccc[c]c1S + [H] | 112.9
aminomethyl: CSc1ccccc1CN | CSc1ccc[c]c1CN + [H] | 112.2
isopropyl: CSc1ccccc1C(C)C | CSc1ccc[c]c1C(C)C + [H] | 111.4
dimethylamino: CSc1ccccc1N(C)C | CSc1ccc[c]c1N(C)C + [H] | 112.2
ethyl: CCc1ccccc1SC | CCc1[c]cccc1SC + [H] | 112.1
nitro: CSc1ccccc1[N+](=O)[O-] | CSc1ccc[c]c1[N+](=O)[O-] + [H] | 115.1

benzyl: N#CCC#CCc1ccccc1 | [CH2]C#N + [C]#CCc1ccccc1 | 113.9
4-methylphenyl: Cc1ccc(C#CCC#N)cc1 | [C]#Cc1ccc(C)cc1 + [CH2]C#N | 110.9
methoxymethyl: COCC#CCC#N | [C]#CCOC + [CH2]C#N | 113.8
H: cyanomethylacetylene (C#CCC#N) | [C]#C + [CH2]C#N | 113.8
4-cyanophenyl: N#CCC#Cc1ccc(C#N)cc1 | [CH2]C#N + [C]#Cc1ccc(C#N)cc1 | 112.7
methyl: CC#CCC#N | [C]#CC + [CH2]C#N | 114.1
allyl: C=CCC#CCC#N | [C]#CCC=C + [CH2]C#N | 114.3
phenoxy: N#CCC#COc1ccccc1 | [CH2]C#N + [C]#COc1ccccc1 | 106.7

methylthio: CSc1ccc[nH]1 | CSc1c[c]c[nH]1 + [H] | 119.2
mercapto: Sc1ccc[nH]1 | Sc1c[c]c[nH]1 + [H] | 119.2
tert-butyl: CC(C)(C)c1ccc[nH]1 | CC(C)(C)c1c[c]c[nH]1 + [H] | 119.2
carboxy: O=C(O)c1ccc[nH]1 | O=C(O)c1c[c]c[nH]1 + [H] | 118.5
H: pyrrole (c1cc[nH]c1) | [c]1cc[nH]c1 + [H] | 119.3
allyl: C=CCc1ccc[nH]1 | C=CCc1c[c]c[nH]1 + [H] | 119.2
4-cyanophenyl: N#Cc1ccc(-c2ccc[nH]2)cc1 | N#Cc1ccc(-c2c[c]c[nH]2)cc1 + [H] | 119.5
4-methoxyphenyl: COc1ccc(-c2ccc[nH]2)cc1 | COc1ccc(-c2c[c]c[nH]2)cc1 + [H] | 119.3